Electron affinities of radicals, computed (gas phase, 298.15 K, from a machine-learned potential, ±3 kJ/mol)

radical	anion	electron affinity (kJ/mol)
N#C[CH]CC(=O)Cc1ccc(C(F)(F)F)cc1	N#C[CH-]CC(=O)Cc1ccc(C(F)(F)F)cc1	220
N#CC[CH]C(=O)Cc1ccc(C(F)(F)F)cc1	N#CC[CH-]C(=O)Cc1ccc(C(F)(F)F)cc1	270
N#CCCC(=O)[CH]c1ccc(C(F)(F)F)cc1	N#CCCC(=O)[CH-]c1ccc(C(F)(F)F)cc1	282